## Computed bond lengths and angles (gas phase, atoms numbered as in the SMILES, hydrogens last)

### CC(C)[C@H](c1ccccc1)[S@](C)=O

| bond | length (Å) |
| --- | --- |
| C1-C2 | 1.525 |
| C2-C3 | 1.525 |
| C2-C4 | 1.537 |
| C4-C5 | 1.499 |
| C5:C6 | 1.398 |
| C6:C7 | 1.390 |
| C7:C8 | 1.391 |
| C8:C9 | 1.390 |
| C9:C10 | 1.391 |
| C4-S11 | 1.844 |
| S11-C12 | 1.793 |
| S11=O13 | 1.485 |
| C10:C5 | 1.395 |

| angle | value (degrees) |
| --- | --- |
| C1-C2-C3 | 110.0 |
| C1-C2-C4 | 109.9 |
| C3-C2-C4 | 112.0 |
| C2-C4-C5 | 114.0 |
| C2-C4-S11 | 107.8 |
| C5-C4-S11 | 111.9 |
| C4-C5-C6 | 121.0 |
| C4-C5-C10 | 120.1 |
| C6-C5-C10 | 118.9 |
| C5-C6-C7 | 120.2 |
| C6-C7-C8 | 120.5 |
| C7-C8-C9 | 119.7 |
| C8-C9-C10 | 119.9 |
| C9-C10-C5 | 120.9 |

### C[C@H](N)c1ccccc1

| bond | length (Å) |
| --- | --- |
| C1-C2 | 1.524 |
| C2-N3 | 1.464 |
| C2-C4 | 1.511 |
| C4:C5 | 1.393 |
| C5:C6 | 1.392 |
| C6:C7 | 1.390 |
| C7:C8 | 1.392 |
| C8:C9 | 1.390 |
| C9:C4 | 1.395 |

| angle | value (degrees) |
| --- | --- |
| C1-C2-N3 | 108.4 |
| C1-C2-C4 | 110.7 |
| N3-C2-C4 | 110.0 |
| C2-C4-C5 | 120.3 |
| C2-C4-C9 | 120.8 |
| C5-C4-C9 | 118.9 |
| C4-C5-C6 | 120.8 |
| C5-C6-C7 | 120.0 |
| C6-C7-C8 | 119.6 |
| C7-C8-C9 | 120.3 |
| C8-C9-C4 | 120.4 |

### C[C@H]([SiH3])c1ccccc1

| bond | length (Å) |
| --- | --- |
| C1-C2 | 1.534 |
| C2-Si3 | 1.883 |
| C2-C4 | 1.508 |
| C4:C5 | 1.396 |
| C5:C6 | 1.391 |
| C6:C7 | 1.390 |
| C7:C8 | 1.390 |
| C8:C9 | 1.390 |
| C9:C4 | 1.398 |

| angle | value (degrees) |
| --- | --- |
| C1-C2-Si3 | 110.8 |
| C1-C2-C4 | 113.2 |
| Si3-C2-C4 | 109.8 |
| C2-C4-C5 | 120.6 |
| C2-C4-C9 | 121.3 |
| C5-C4-C9 | 118.2 |
| C4-C5-C6 | 121.1 |
| C5-C6-C7 | 120.2 |
| C6-C7-C8 | 119.4 |
| C7-C8-C9 | 120.3 |
| C8-C9-C4 | 120.9 |

### C[C@H](c1ccccc1)C1CCC1

| bond | length (Å) |
| --- | --- |
| C1-C2 | 1.527 |
| C2-C3 | 1.510 |
| C3:C4 | 1.397 |
| C4:C5 | 1.389 |
| C5:C6 | 1.392 |
| C6:C7 | 1.389 |
| C7:C8 | 1.392 |
| C2-C9 | 1.520 |
| C9-C10 | 1.547 |
| C10-C11 | 1.545 |
| C11-C12 | 1.545 |
| C8:C3 | 1.394 |
| C12-C9 | 1.544 |

| angle | value (degrees) |
| --- | --- |
| C1-C2-C3 | 112.6 |
| C1-C2-C9 | 110.9 |
| C3-C2-C9 | 110.4 |
| C2-C3-C4 | 121.0 |
| C2-C3-C8 | 120.7 |
| C4-C3-C8 | 118.2 |
| C3-C4-C5 | 120.9 |
| C4-C5-C6 | 120.2 |
| C5-C6-C7 | 119.5 |
| C6-C7-C8 | 120.1 |
| C7-C8-C3 | 121.1 |
| C2-C9-C10 | 118.9 |
| C2-C9-C12 | 118.8 |
| C10-C9-C12 | 88.2 |

### CC[C@H](C(=O)OC)c1ccccc1

| bond | length (Å) |
| --- | --- |
| C1-C2 | 1.522 |
| C2-C3 | 1.528 |
| C3-C4 | 1.514 |
| C4=O5 | 1.205 |
| C4-O6 | 1.341 |
| O6-C7 | 1.432 |
| C3-C8 | 1.515 |
| C8:C9 | 1.393 |
| C9:C10 | 1.391 |
| C10:C11 | 1.389 |
| C11:C12 | 1.391 |
| C12:C13 | 1.389 |
| C13:C8 | 1.396 |

| angle | value (degrees) |
| --- | --- |
| C1-C2-C3 | 112.6 |
| C2-C3-C4 | 110.8 |
| C2-C3-C8 | 112.2 |
| C4-C3-C8 | 108.4 |
| C3-C4-O5 | 125.2 |
| C3-C4-O6 | 111.3 |
| O5-C4-O6 | 123.5 |
| C4-O6-C7 | 114.5 |
| C3-C8-C9 | 120.4 |
| C3-C8-C13 | 120.6 |
| C9-C8-C13 | 119.0 |
| C8-C9-C10 | 120.6 |
| C9-C10-C11 | 120.1 |
| C10-C11-C12 | 119.6 |

### CC[C@H](CN)c1ccccc1

| bond | length (Å) |
| --- | --- |
| C1-C2 | 1.522 |
| C2-C3 | 1.530 |
| C3-C4 | 1.526 |
| C4-N5 | 1.460 |
| C3-C6 | 1.512 |
| C6:C7 | 1.394 |
| C7:C8 | 1.392 |
| C8:C9 | 1.389 |
| C9:C10 | 1.392 |
| C10:C11 | 1.390 |
| C11:C6 | 1.397 |

| angle | value (degrees) |
| --- | --- |
| C1-C2-C3 | 112.8 |
| C2-C3-C4 | 110.8 |
| C2-C3-C6 | 112.2 |
| C4-C3-C6 | 110.7 |
| C3-C4-N5 | 110.4 |
| C3-C6-C7 | 120.8 |
| C3-C6-C11 | 120.9 |
| C7-C6-C11 | 118.3 |
| C6-C7-C8 | 121.1 |
| C7-C8-C9 | 120.1 |
| C8-C9-C10 | 119.5 |
| C9-C10-C11 | 120.2 |
| C10-C11-C6 | 120.9 |